Relaxed molecules: calculated positions (Å); atoms in the order of the SMILES, hydrogens last

atom,x (Å),y (Å),z (Å)
C1,1.101,-1.106,1.989
O2,-0.166,-1.237,1.360
C3,-0.394,-0.438,0.206
C4,0.614,-0.763,-0.906
C5,0.666,0.343,-1.943
C6,1.931,1.141,-2.020
O7,-0.279,0.577,-2.675
O8,-0.155,0.931,0.495
C9,-1.095,1.507,1.389
B10,-1.943,-0.745,-0.188
O11,-2.726,-1.377,0.720
O12,-2.475,-0.389,-1.369
H13,1.857,-1.717,1.496
H14,1.424,-0.065,2.005
H15,0.976,-1.459,3.008
H16,0.331,-1.695,-1.395
H17,1.605,-0.889,-0.471
H18,1.854,1.901,-2.791
H19,2.774,0.480,-2.223
H20,2.103,1.603,-1.048
H21,-2.098,1.508,0.959
H22,-0.776,2.532,1.554
H23,-1.112,0.974,2.340
H24,-2.195,-1.616,1.485
H25,-1.823,-0.003,-1.976

SMILES: COC(CC(C)=O)(OC)B(O)O


atom,x (Å),y (Å),z (Å)
C1,1.339,-0.331,2.042
N2,0.996,0.386,0.824
C3,2.096,0.612,-0.090
C4,-0.192,0.071,0.230
C5,-0.629,0.163,-1.061
C6,-1.981,-0.261,-0.968
N7,-2.868,-0.418,-2.019
N8,-2.335,-0.583,0.251
O9,-1.166,-0.381,1.029
H10,0.489,-0.335,2.716
H11,1.634,-1.365,1.839
H12,2.167,0.186,2.521
H13,1.805,1.343,-0.840
H14,2.411,-0.308,-0.596
H15,2.938,1.012,0.469
H16,-0.080,0.447,-1.939
H17,-2.807,0.314,-2.706
H18,-3.815,-0.550,-1.702

SMILES: CN(C)c1cc(N)no1


atom,x (Å),y (Å),z (Å)
C1,-2.472,0.422,1.418
O2,-2.192,-0.948,1.187
C3,-1.133,-1.374,1.961
N4,-0.393,-2.464,1.390
C5,0.274,-1.150,1.517
C6,0.599,-0.421,0.268
C7,1.486,0.652,0.311
C8,1.781,1.390,-0.828
C9,1.186,1.067,-2.047
N10,1.427,1.843,-3.187
C11,0.301,-0.012,-2.095
C12,0.013,-0.747,-0.955
H13,-3.327,0.675,0.801
H14,-2.717,0.602,2.469
H15,-1.619,1.045,1.137
H16,-1.339,-1.380,3.029
H17,-0.077,-3.105,2.107
H18,1.006,-1.042,2.310
H19,1.960,0.916,1.248
H20,2.473,2.221,-0.771
H21,1.286,1.350,-4.053
H22,2.314,2.317,-3.181
H23,-0.165,-0.275,-3.037
H24,-0.669,-1.583,-1.002

SMILES: CO[C@H]1N[C@H]1c1ccc(N)cc1


atom,x (Å),y (Å),z (Å)
N1,-1.048,0.846,3.589
C2,-1.222,1.318,2.545
C3,-1.462,1.932,1.281
C4,-1.010,1.491,0.093
C5,-0.190,0.330,-0.242
C6,0.114,0.134,-1.595
C7,0.887,-0.935,-2.020
C8,1.360,-1.817,-1.066
F9,2.107,-2.856,-1.458
C10,1.084,-1.664,0.283
C11,0.309,-0.590,0.692
H12,-2.063,2.829,1.315
H13,-1.297,2.093,-0.761
H14,-0.263,0.837,-2.327
H15,1.121,-1.092,-3.062
H16,1.474,-2.377,0.993
H17,0.096,-0.477,1.743

SMILES: N#C/C=C\c1ccc(F)cc1


atom,x (Å),y (Å),z (Å)
O1,-1.957,0.920,-1.250
C2,-2.105,-0.237,-0.948
C3,-2.937,-0.709,0.221
C4,-2.077,-1.351,1.321
C5,-1.005,-0.422,1.826
C6,-1.329,0.633,2.681
C7,-0.350,1.514,3.121
C8,0.970,1.353,2.711
C9,1.304,0.306,1.860
C10,0.320,-0.576,1.422
S11,-1.341,-1.569,-1.857
C12,-0.303,-0.588,-2.974
C13,0.962,-0.127,-2.313
C14,1.115,1.182,-1.874
C15,2.306,1.547,-1.253
N16,3.327,0.713,-1.046
C17,3.168,-0.545,-1.474
C18,2.022,-1.007,-2.103
H19,-3.674,-1.430,-0.138
H20,-3.458,0.167,0.605
H21,-2.740,-1.639,2.138
H22,-1.619,-2.264,0.940
H23,-2.354,0.761,3.006
H24,-0.616,2.325,3.786
H25,1.733,2.038,3.052
H26,2.326,0.180,1.530
H27,0.583,-1.387,0.756
H28,-0.902,0.252,-3.319
H29,-0.089,-1.247,-3.813
H30,0.316,1.899,-1.992
H31,2.441,2.560,-0.898
H32,4.005,-1.211,-1.306
H33,1.957,-2.039,-2.420

SMILES: O=C(CCc1ccccc1)SCc1ccncc1


atom,x (Å),y (Å),z (Å)
C1,-1.838,0.678,1.453
C2,-1.038,-0.231,2.000
C3,0.463,-0.181,1.946
C4,0.993,0.068,3.350
O5,0.965,-0.777,4.204
O6,0.966,0.881,1.148
C7,1.018,0.693,-0.181
C8,0.565,-0.359,-0.871
S9,0.855,-0.401,-2.589
C10,-0.755,-0.202,-3.287
O11,1.632,0.750,-2.946
O12,1.308,-1.717,-2.925
H13,-1.443,1.516,0.895
H14,-2.910,0.599,1.554
H15,-1.436,-1.062,2.569
H16,0.871,-1.136,1.601
H17,1.383,1.085,3.524
H18,1.507,1.514,-0.685
H19,0.059,-1.215,-0.453
H20,-1.399,-1.000,-2.928
H21,-1.143,0.776,-3.014
H22,-0.626,-0.279,-4.364

SMILES: C=C[C@H](C=O)O/C=C/S(C)(=O)=O